Computed conformers (gas phase, atoms numbered as in the SMILES, hydrogens last, machine-learned potential, ±0.4 kJ/mol):

OB(O)[C@]1(F)C[C@]2(F)[C@@H](C[C@H]2Cl)S1:

conformer	shape	energy above the lowest (kJ/mol)
1	H14-O1-B2-O3 -1°; O1-B2-O3-H15 -178°; O1-B2-C4-F5 166°	0.0
2	H14-O1-B2-O3 -179°; O1-B2-O3-H15 -176°; O1-B2-C4-F5 163°	13.9
3	H14-O1-B2-O3 0°; O1-B2-O3-H15 -3°; O1-B2-C4-F5 -42°	22.5

OB(O)[C@]1(F)C[C@]2(F)[C@@H](Cl)C[C@H]2S1:

conformer	shape	energy above the lowest (kJ/mol)
1	H14-O1-B2-O3 -3°; O1-B2-O3-H15 -176°; O1-B2-C4-F5 161°	0.0
2	H14-O1-B2-O3 -169°; O1-B2-O3-H15 177°; O1-B2-C4-F5 -158°	12.3
3	H14-O1-B2-O3 2°; O1-B2-O3-H15 -5°; O1-B2-C4-F5 -27°	22.7